Calculated conformers (gas phase, atoms numbered as in the SMILES, hydrogens last, from a machine-learned potential, ±0.004 eV):

**COC[C@](N)(O)[Si](C)(C)C**

conformer: shape, ΔE (eV)
1: C1-O2-C3-C4 178°; O2-C3-C4-N5 65°; C3-C4-N5-H16 -52°; C3-C4-O6-H18 47°; C3-C4-Si7-C8 -170°; hydrogen bond O6-H···O2 2.24 Å, 0.000
2: C1-O2-C3-C4 -175°; O2-C3-C4-N5 177°; C3-C4-N5-H16 -62°; C3-C4-O6-H18 -48°; C3-C4-Si7-C8 81°; hydrogen bond O6-H···O2 2.25 Å, 0.011
3: C1-O2-C3-C4 178°; O2-C3-C4-N5 -64°; C3-C4-N5-H16 45°; C3-C4-O6-H18 79°; C3-C4-Si7-C8 54°, 0.093

**COC(=O)COCOCC=O**

1: C1-O2-C3-O4 0°; O2-C3-C5-O6 -174°; C3-C5-O6-C7 -76°; C5-O6-C7-O8 -68°; O6-C7-O8-C9 -65°, 0.000
2: C1-O2-C3-O4 0°; O2-C3-C5-O6 174°; C3-C5-O6-C7 76°; C5-O6-C7-O8 68°; O6-C7-O8-C9 69°, 0.022
3: C1-O2-C3-O4 3°; O2-C3-C5-O6 -176°; C3-C5-O6-C7 -156°; C5-O6-C7-O8 71°; O6-C7-O8-C9 59°, 0.033
4: C1-O2-C3-O4 -1°; O2-C3-C5-O6 167°; C3-C5-O6-C7 70°; C5-O6-C7-O8 127°; O6-C7-O8-C9 -63°, 0.040
5: C1-O2-C3-O4 -1°; O2-C3-C5-O6 15°; C3-C5-O6-C7 -166°; C5-O6-C7-O8 73°; O6-C7-O8-C9 61°, 0.067

**CC(C)(C)CNC(=O)c1cccc(CO)c1**

1: C1-C2-C5-N6 60°; C2-C5-N6-C7 -103°; C5-N6-C7-O8 0°; N6-C7-C9-C10 -25°; C12-C13-C14-O15 -45°, 0.000
2: C1-C2-C5-N6 61°; C2-C5-N6-C7 -100°; C5-N6-C7-O8 0°; N6-C7-C9-C10 -159°; C12-C13-C14-O15 134°, 0.001
3: C1-C2-C5-N6 -60°; C2-C5-N6-C7 99°; C5-N6-C7-O8 0°; N6-C7-C9-C10 156°; C12-C13-C14-O15 148°, 0.003
4: C1-C2-C5-N6 60°; C2-C5-N6-C7 -100°; C5-N6-C7-O8 0°; N6-C7-C9-C10 23°; C12-C13-C14-O15 50°, 0.004
5: C1-C2-C5-N6 -61°; C2-C5-N6-C7 -100°; C5-N6-C7-O8 -2°; N6-C7-C9-C10 21°; C12-C13-C14-O15 -12°, 0.033

**COC(=O)CCCCC=[N+]=[N-]**

1: C1-O2-C3-O4 -1°; O2-C3-C5-C6 145°; C3-C5-C6-C7 -81°; C5-C6-C7-C8 65°; C6-C7-C8-C9 62°, 0.000
2: C1-O2-C3-O4 1°; O2-C3-C5-C6 -162°; C3-C5-C6-C7 65°; C5-C6-C7-C8 61°; C6-C7-C8-C9 58°, 0.010
3: C1-O2-C3-O4 1°; O2-C3-C5-C6 76°; C3-C5-C6-C7 54°; C5-C6-C7-C8 58°; C6-C7-C8-C9 59°, 0.010
4: C1-O2-C3-O4 1°; O2-C3-C5-C6 -167°; C3-C5-C6-C7 70°; C5-C6-C7-C8 -179°; C6-C7-C8-C9 -179°, 0.017
5: C1-O2-C3-O4 -1°; O2-C3-C5-C6 -178°; C3-C5-C6-C7 -175°; C5-C6-C7-C8 -62°; C6-C7-C8-C9 -58°, 0.024

**CSCN(C)C(=O)COC(F)(F)F**

1: C1-S2-C3-N4 63°; S2-C3-N4-C5 66°; C3-N4-C6-O7 -9°; N4-C6-C8-O9 -62°; C6-C8-O9-C10 173°, 0.000
2: C1-S2-C3-N4 -68°; S2-C3-N4-C5 -73°; C3-N4-C6-O7 -6°; N4-C6-C8-O9 -55°; C6-C8-O9-C10 173°, 0.000
3: C1-S2-C3-N4 -67°; S2-C3-N4-C5 -72°; C3-N4-C6-O7 -7°; N4-C6-C8-O9 -48°; C6-C8-O9-C10 -78°, 0.003
4: C1-S2-C3-N4 65°; S2-C3-N4-C5 62°; C3-N4-C6-O7 164°; N4-C6-C8-O9 -55°; C6-C8-O9-C10 176°, 0.047
5: C1-S2-C3-N4 -68°; S2-C3-N4-C5 -66°; C3-N4-C6-O7 5°; N4-C6-C8-O9 178°; C6-C8-O9-C10 -180°, 0.069

**C#CC[C@H](CN)CP(C)C**

1: C2-C3-C4-C5 57°; C3-C4-C5-N6 54°; C4-C5-N6-H17 164°; C3-C4-C7-P8 -67°; C4-C7-P8-C9 -177°, 0.000
2: C2-C3-C4-C5 67°; C3-C4-C5-N6 65°; C4-C5-N6-H17 76°; C3-C4-C7-P8 -164°; C4-C7-P8-C9 79°, 0.019
3: C2-C3-C4-C5 60°; C3-C4-C5-N6 169°; C4-C5-N6-H17 169°; C3-C4-C7-P8 -71°; C4-C7-P8-C9 -180°, 0.022
4: C2-C3-C4-C5 -174°; C3-C4-C5-N6 63°; C4-C5-N6-H17 -171°; C3-C4-C7-P8 60°; C4-C7-P8-C9 162°, 0.037
5: C2-C3-C4-C5 -64°; C3-C4-C5-N6 173°; C4-C5-N6-H17 80°; C3-C4-C7-P8 -67°; C4-C7-P8-C9 -176°, 0.045